Geometry and vibrations (computed, isolated molecules, Å, at the energy minimum)

**C=C[C@@]1(NC(=O)Nc2nsc(N)n2)CCCOC1, C10H15N5O2S**

33
C=C[C@@]1(NC(=O)Nc2nsc(N)n2)CCCOC1 C10H15N5O2S
O 0.8281 1.3341 2.0265
C 0.0997 1.0679 1.0880
C 2.1036 -1.9276 -1.5453
N -3.7175 4.0760 -2.3705
S -2.8933 1.4702 -2.4178
H -0.8586 -1.8454 3.9909
H 1.0705 -2.5342 2.7069
H 3.6988 -0.7194 -0.7736
O 0.7014 -2.1026 -1.3976
H 0.8667 -3.3456 0.2466
N -1.8010 1.0257 -1.2460
H -3.4796 5.0115 -2.0901
N -2.1453 3.2888 -0.8194
C 0.3865 -1.7955 2.3025
H -4.0326 3.9709 -3.3169
C -2.9265 3.1025 -1.8488
C 2.6157 -0.7997 -0.6693
N -0.0498 -0.1475 0.5222
H 2.6114 -2.8659 -1.2842
H 2.7614 -1.9430 1.1478
C 0.7315 -1.3090 0.9194
N -0.6794 2.0958 0.5344
H 2.1825 0.1424 -1.0096
H -0.6134 -0.2055 -0.3172
H -0.5549 2.9813 0.9944
H -0.7152 -2.5917 -0.0496
C 2.2415 -1.0508 0.7863
H 2.5231 -0.2174 1.4252
C -0.6744 -1.4251 3.0133
C 0.3610 -2.4244 -0.0679
H -1.3678 -0.6815 2.6467
C -1.5449 2.0918 -0.5259
H 2.2711 -1.7272 -2.6011

Harmonic vibrations (cm^-1): 18, 36, 59, 76, 83, 109, 138, 156, 222, 236, 242, 276, 277, 308, 320, 352, 378, 390, 397, 424, 440, 451, 496, 548, 553, 592, 602, 618, 631, 657, 675, 714, 741, 762, 776, 806, 866, 884, 892, 926, 942, 956, 978, 1012, 1027, 1052, 1058, 1063, 1085, 1130, 1143, 1151, 1186, 1227, 1253, 1269, 1295, 1314, 1316, 1336, 1349, 1351, 1360, 1390, 1396, 1417, 1448, 1482, 1490, 1496, 1505, 1511, 1571, 1591, 1610, 1658, 1693, 1769, 2977, 2996, 3030, 3045, 3092, 3102, 3112, 3126, 3146, 3159, 3246, 3499, 3594, 3645, 3716
Zero-point energy: 7.221 eV
Entropy at 298.15 K (vibrations below 60 cm^-1 counted as 60): 551.0 J/(mol K)
Rotational constants (GHz): 0.678, 0.227, 0.201

**C=C[C@@]1(N[C@@H](CCO[C@H]2CCS[C@@H](N(C)C)C2)[N+](=O)[O-])CCON1, C15H28N4O4S**

52
C=C[C@@]1(N[C@@H](CCO[C@H]2CCS[C@@H](N(C)C)C2)[N+](=O)[O-])CCON1 C15H28N4O4S
S -4.4748 -0.8133 -0.5746
H 1.9562 -3.3512 1.1555
H -3.5065 3.3154 -1.2333
O -0.6478 0.6239 1.2008
C 1.8616 0.1744 -0.1663
H 6.5613 -0.5127 1.5465
H -3.1278 1.4858 0.6087
C -3.8503 2.8091 -2.1306
C -2.1417 -1.1385 0.8574
C 5.6885 -1.1566 1.6134
C -5.1245 1.0066 -2.9961
H -1.3290 -1.8048 1.1559
H -5.8825 1.7182 -3.3163
N 2.4880 -0.1527 -1.5216
H -0.4599 2.6071 0.6050
C -3.5011 0.5520 -1.2949
H 3.9514 -2.7326 0.8664
C 1.6255 -2.7196 1.9687
C 3.3090 -0.8988 1.4731
N 3.8602 -1.8043 0.4520
H 3.6060 0.8863 0.5133
O 3.5498 0.3810 -1.7894
H -3.0087 2.7187 -2.8355
H 0.7722 1.9375 1.6779
C 4.5148 -0.5513 2.3809
C -3.0833 -1.8565 -0.0939
N 2.8276 0.3386 0.8638
H -4.6101 3.4346 -2.5939
H 1.7191 2.2817 -0.5366
H 0.4541 1.3255 -1.3009
C 1.0428 1.4371 -0.3890
H 4.6004 0.5277 2.4903
H -2.0123 1.9593 -0.6819
H -2.5555 -2.1944 -0.9880
H -3.5236 -2.7320 0.3801
O 5.1978 -1.3443 0.2854
O 1.8348 -0.8589 -2.2727
H 1.7742 -0.9153 3.0210
H -2.8982 0.1254 -2.1177
H 0.8059 -3.0840 2.5709
C -2.5545 1.1195 -0.2455
H -5.6080 0.0602 -2.7729
H 5.9817 -2.1242 2.0327
H -4.4193 0.8487 -3.8269
C 0.1522 1.7245 0.8101
H 1.2210 -0.6754 0.0470
H -0.9506 -0.2349 -0.6595
C -1.5276 0.0908 0.2182
N -4.4545 1.5250 -1.8098
C 2.1723 -1.5328 2.2250
H -2.6794 -0.8371 1.7574
H 4.4030 -0.9884 3.3703

Harmonic vibrations (cm^-1): 14, 20, 22, 35, 49, 56, 65, 72, 80, 90, 111, 120, 142, 176, 202, 213, 234, 246, 248, 265, 278, 293, 306, 320, 328, 333, 362, 368, 385, 390, 427, 445, 461, 472, 516, 538, 558, 562, 592, 607, 668, 673, 707, 723, 724, 737, 797, 820, 834, 845, 866, 869, 902, 913, 920, 923, 950, 951, 963, 994, 1002, 1013, 1022, 1029, 1032, 1049, 1061, 1067, 1071, 1080, 1099, 1113, 1124, 1134, 1139, 1157, 1160, 1180, 1199, 1204, 1216, 1235, 1242, 1255, 1259, 1266, 1274, 1277, 1299, 1301, 1304, 1315, 1320, 1332, 1342, 1347, 1371, 1375, 1383, 1393, 1406, 1415, 1418, 1424, 1443, 1454, 1470, 1472, 1474, 1480, 1487, 1493, 1499, 1501, 1502, 1512, 1514, 1520, 1523, 1529, 1619, 1693, 2891, 2938, 2945, 2968, 3013, 3026, 3038, 3040, 3043, 3049, 3080, 3093, 3093, 3094, 3095, 3100, 3111, 3119, 3124, 3138, 3141, 3148, 3150, 3153, 3172, 3240, 3404, 3515
Zero-point energy: 12.125 eV
Entropy at 298.15 K (vibrations below 60 cm^-1 counted as 60): 707.5 J/(mol K)
Rotational constants (GHz): 0.461, 0.103, 0.096

**C=C[C@@]1(NC(N)=O)C[C@@](Br)(C#Cc2ncn[nH]2)CCCS1, C13H16BrN5OS**

37
C=C[C@@]1(NC(N)=O)C[C@@](Br)(C#Cc2ncn[nH]2)CCCS1 C13H16BrN5OS
C 0.2691 3.4488 -0.6743
C 0.7160 3.3897 0.7841
C -1.0770 -0.0114 -1.6887
C -0.1948 0.3162 1.3191
C -0.5587 0.7823 2.5123
C -3.4319 -4.0483 -1.2690
H 1.1309 3.4402 -1.3434
H -0.8523 -0.3534 0.7833
H -4.2321 -4.7568 -1.3879
H 0.0756 1.4476 3.0827
N -1.6184 -3.2188 -0.6910
H 2.0075 1.1320 -1.2140
H 2.6483 -3.5552 1.4089
N -3.4670 -2.7968 -1.7907
O 0.9117 -2.2109 0.3350
N 2.7256 -2.5836 1.6521
N 2.1300 -0.4286 1.0961
C -0.1111 1.0712 -1.6097
C 1.1446 0.5760 0.6569
H -0.1505 3.2911 1.4383
H -1.5073 0.4944 2.9418
S 1.9347 2.1324 1.2242
H 1.2304 4.3131 1.0527
H 1.2943 -0.4748 -1.2219
N -2.3337 -4.3515 -0.5926
H -1.4305 2.7256 -1.8046
C -1.7428 -1.0178 -1.6386
C 1.1471 0.5507 -0.8923
Br 0.4720 1.4442 -3.4757
C 1.8532 -1.7696 0.9772
H -0.2202 4.4148 -0.8112
H -1.3226 2.0843 -0.1812
C -0.7302 2.3566 -1.0573
H -0.7040 -3.1114 -0.2664
H 3.6575 -2.2502 1.8211
C -2.3003 -2.3004 -1.4053
H 2.6369 -0.1717 1.9300

Harmonic vibrations (cm^-1): 31, 48, 62, 75, 86, 90, 93, 112, 142, 144, 166, 180, 194, 209, 246, 255, 273, 293, 308, 320, 363, 370, 388, 407, 444, 449, 456, 504, 512, 517, 542, 550, 597, 611, 662, 668, 670, 686, 730, 776, 778, 790, 828, 851, 859, 902, 918, 942, 965, 972, 982, 1009, 1027, 1039, 1053, 1080, 1098, 1109, 1120, 1137, 1149, 1172, 1178, 1200, 1218, 1250, 1296, 1301, 1310, 1324, 1327, 1338, 1359, 1364, 1382, 1404, 1436, 1439, 1464, 1473, 1479, 1489, 1494, 1530, 1587, 1638, 1676, 1755, 2300, 3042, 3049, 3051, 3087, 3090, 3103, 3107, 3142, 3145, 3204, 3241, 3274, 3523, 3577, 3595, 3716
Zero-point energy: 7.871 eV
Entropy at 298.15 K (vibrations below 60 cm^-1 counted as 60): 624.2 J/(mol K)
Rotational constants (GHz): 0.267, 0.193, 0.140

**C=C[C@@]1(NC)CCCC[C@H](CC)[C@]1(O)OCF, C13H24FNO2**

41
C=C[C@@]1(NC)CCCC[C@H](CC)[C@]1(O)OCF C13H24FNO2
C -0.0622 -0.0064 0.5701
H 2.7160 1.0722 0.1917
C 0.5868 1.2701 0.0036
H -2.5554 -1.9159 -0.2253
H -1.5538 -0.4478 1.5968
O -0.9486 0.3204 1.5811
H -0.9272 -3.7282 -0.3187
C 2.2216 -0.1755 -1.4800
F 2.4826 0.1423 2.3589
H 1.8022 -1.7004 2.6882
H -0.6127 -2.0370 -2.2361
H 0.6565 -0.3375 3.0107
C 1.4125 -0.7452 2.3451
C -1.1312 -3.1240 0.5683
C 1.9793 1.0611 -0.6108
H -3.4116 0.1627 0.1543
C 0.6521 2.4228 1.0212
H -1.8583 -3.6540 1.1811
H 3.0523 0.0502 -2.1513
C 0.0513 -1.5268 -1.5317
H -3.6353 1.1024 -1.4172
H -0.8148 3.7153 0.0991
H -1.4797 0.4300 -2.2028
C -3.0170 0.4602 -0.8069
H 2.1668 1.9538 -1.2134
H -1.4723 2.6757 1.3629
H 1.4926 3.0605 0.7379
H -0.0804 1.6052 -0.7937
H -0.4996 4.0861 1.7922
H 0.5226 0.2138 -2.7628
N -1.6806 -1.8022 0.2664
C -1.8144 0.0771 -1.2355
H 0.6368 -2.2961 -1.0303
C -0.8538 -0.8396 -0.5027
C 1.0287 -0.6433 -2.3101
H -0.2120 -3.0239 1.1351
H 0.8910 2.0345 2.0105
C -0.6106 3.2722 1.0756
H 1.3988 -1.2436 -3.1433
H 2.5462 -1.0058 -0.8531
O 0.9348 -0.9356 1.0750

Harmonic vibrations (cm^-1): 50, 69, 86, 102, 107, 122, 145, 166, 187, 198, 208, 225, 237, 261, 279, 294, 320, 337, 343, 366, 383, 403, 421, 460, 507, 521, 534, 549, 600, 624, 667, 696, 745, 770, 809, 818, 838, 869, 911, 927, 951, 956, 970, 972, 997, 1024, 1038, 1049, 1062, 1078, 1105, 1114, 1122, 1136, 1142, 1156, 1162, 1173, 1187, 1201, 1212, 1247, 1255, 1270, 1282, 1305, 1321, 1323, 1335, 1342, 1377, 1383, 1389, 1396, 1402, 1408, 1411, 1448, 1451, 1455, 1471, 1481, 1491, 1494, 1499, 1501, 1503, 1509, 1514, 1518, 1525, 1537, 1680, 3019, 3022, 3024, 3029, 3032, 3039, 3041, 3047, 3067, 3082, 3087, 3091, 3097, 3103, 3105, 3108, 3141, 3152, 3153, 3161, 3172, 3242, 3505, 3547
Zero-point energy: 9.953 eV
Entropy at 298.15 K (vibrations below 60 cm^-1 counted as 60): 556.4 J/(mol K)
Rotational constants (GHz): 0.547, 0.445, 0.411

**C=C[C@@]1(NC)OCC[C@@H](Cc2ccncc2)[C@H]1C, C15H22N2O**

40
C=C[C@@]1(NC)OCC[C@@H](Cc2ccncc2)[C@H]1C C15H22N2O
H -0.3577 -1.0566 0.0237
H 1.7634 -1.8282 3.5524
C -0.2009 -0.0945 -0.4773
H 2.9462 -0.5383 3.3402
H 3.8920 0.1590 0.6723
H -3.5691 -3.9562 -1.5369
C -4.4654 -0.8957 -2.0974
H -2.0420 0.6826 0.3562
H -0.6028 0.2318 2.2791
C 3.6113 2.0025 1.6423
H -5.3874 -0.3492 -2.2503
N 1.6833 -0.8754 1.7086
H 2.7400 1.5879 -1.3158
H 2.9150 2.7028 2.0779
N -4.5909 -2.2075 -1.8874
O 0.9681 1.4273 1.6550
H 4.6635 2.2485 1.6550
C 3.1891 0.8629 1.1032
H -0.7889 0.6879 -2.4076
H 1.8474 -0.6356 -0.8282
H 1.3024 1.3443 -2.2955
C -2.1957 -2.3154 -1.7118
H 0.8060 -1.3340 1.5155
H -0.8813 1.9724 2.2020
H -0.0098 -0.8892 -2.4699
C 1.7569 0.4049 1.0352
H 1.2642 -0.1279 3.6736
C -0.7230 -0.2798 -1.9090
H -0.9368 1.9171 -0.2413
C 1.9166 -0.8306 3.1468
H -3.2169 0.8380 -2.3074
C -3.4583 -2.8919 -1.7007
C -0.4178 1.1349 1.6845
C 1.6618 1.4531 -1.2736
C -3.2455 -0.2286 -2.1279
C 1.3040 0.2285 -0.4357
C -0.9888 0.9634 0.2889
C -2.0692 -0.9446 -1.9303
H 1.2368 2.3618 -0.8498
H -1.3195 -2.9323 -1.5586

Harmonic vibrations (cm^-1): 29, 41, 53, 88, 113, 121, 128, 166, 177, 207, 225, 231, 251, 276, 313, 335, 345, 359, 386, 405, 431, 467, 520, 529, 553, 585, 607, 639, 678, 693, 731, 756, 760, 804, 830, 862, 878, 886, 911, 933, 954, 961, 980, 1001, 1004, 1009, 1025, 1030, 1042, 1050, 1084, 1090, 1091, 1102, 1130, 1135, 1153, 1160, 1171, 1210, 1214, 1238, 1241, 1248, 1265, 1275, 1297, 1308, 1318, 1338, 1344, 1358, 1370, 1391, 1404, 1412, 1420, 1444, 1446, 1459, 1486, 1491, 1494, 1505, 1506, 1513, 1517, 1531, 1534, 1610, 1648, 1696, 2993, 3002, 3012, 3033, 3036, 3038, 3053, 3084, 3091, 3096, 3104, 3128, 3134, 3134, 3153, 3167, 3168, 3168, 3184, 3188, 3254, 3571
Zero-point energy: 9.534 eV
Entropy at 298.15 K (vibrations below 60 cm^-1 counted as 60): 553.1 J/(mol K)
Rotational constants (GHz): 0.984, 0.210, 0.200

**C=C[C@@]1(NC)OCC[C@H](Cc2ccncc2)[C@@H]1C, C15H22N2O**

40
C=C[C@@]1(NC)OCC[C@H](Cc2ccncc2)[C@@H]1C C15H22N2O
H -2.3005 1.5113 -3.1598
C -0.6281 0.2434 2.6783
C -1.0801 0.2953 -1.9553
C -1.9379 0.7002 2.5367
H 0.5414 -1.3416 3.5489
H 2.5041 -1.0335 -0.2302
C 0.4842 0.9602 0.5213
H -0.4973 1.4938 -3.5826
H 0.6965 2.3987 -1.8550
H -1.9048 -0.0559 -1.3451
C -0.4490 -0.9334 3.3975
H 1.8013 -1.2637 1.3686
H -0.5018 -0.9342 0.2727
C 1.5990 -1.3269 0.3010
H -2.1509 1.6114 1.9930
H 1.4646 0.5601 2.4129
H 2.4349 2.1419 -2.0547
H -3.9990 0.3235 3.0040
C 1.5344 1.7495 -1.5855
H -0.7174 -1.3593 -4.0209
C -1.3041 1.1493 -2.9501
H -0.4271 1.4880 0.2169
H 1.0164 -1.0275 -4.1474
H -1.4263 -2.5054 4.4881
H 0.5023 2.0222 2.3763
N -2.8103 -1.1561 3.7929
C 0.2661 -1.6649 -3.6742
H 1.3946 -2.3744 0.0852
C 0.5233 0.9784 2.0533
H 2.6039 1.2260 0.2104
C -2.9781 -0.0226 3.1041
H 1.7015 2.7346 0.3062
C -1.5556 -1.5881 3.9278
C 0.2630 -0.3171 -1.6179
H 0.4286 -2.6938 -3.9876
H 1.1624 -2.0807 -1.9074
N 0.3143 -1.6261 -2.2147
C 0.4095 -0.4496 -0.0855
O 1.3537 0.4560 -2.1473
C 1.6679 1.7112 -0.0749

Harmonic vibrations (cm^-1): 25, 44, 51, 99, 109, 128, 160, 172, 188, 206, 237, 256, 264, 286, 313, 325, 357, 378, 385, 386, 414, 440, 493, 528, 566, 582, 596, 635, 678, 697, 724, 754, 786, 802, 823, 852, 884, 898, 918, 942, 956, 960, 980, 1001, 1004, 1009, 1025, 1029, 1043, 1057, 1066, 1088, 1091, 1103, 1124, 1132, 1154, 1172, 1182, 1202, 1219, 1237, 1243, 1247, 1269, 1273, 1288, 1317, 1325, 1330, 1357, 1366, 1374, 1392, 1407, 1415, 1418, 1444, 1446, 1455, 1485, 1496, 1498, 1506, 1511, 1513, 1530, 1532, 1544, 1609, 1648, 1690, 3006, 3024, 3027, 3033, 3035, 3047, 3051, 3078, 3085, 3100, 3105, 3120, 3125, 3137, 3145, 3158, 3168, 3169, 3186, 3189, 3240, 3556
Zero-point energy: 9.542 eV
Entropy at 298.15 K (vibrations below 60 cm^-1 counted as 60): 547.9 J/(mol K)
Rotational constants (GHz): 0.739, 0.255, 0.243